Effects of one substituent, calculated (isolated molecules, 298.15 K, from a machine-learned potential, ±0.5 kcal/mol):

Bond dissociation enthalpy:

substituent: molecule; product; bond dissociation enthalpy (kcal/mol)
dimethylamino: CC(N)CN(C)C; C[CH]N + [CH2]N(C)C; 75.5
isopropyl: CC(C)CC(C)N; [CH2]C(C)C + C[CH]N; 82.2
benzyl: CC(N)CCc1ccccc1; C[CH]N + [CH2]Cc1ccccc1; 83.4
vinyl: C=CCC(C)N; [CH2]C=C + C[CH]N; 68.5
methylsulfonyl: CC(N)CS(C)(=O)=O; C[CH]N + [CH2]S(C)(=O)=O; 86.9
hydroxy: CC(N)CO; C[CH]N + [CH2]O; 82.2
hydroxymethyl: CC(N)CCO; C[CH]N + [CH2]CO; 85.6
bromo: CC(N)CBr; C[CH]N + [CH2]Br; 84.1

hydroxy: CON1CCN(O)CC1; CON1C[CH]N(O)CC1 + [H]; 96.3
nitro: CON1CCN([N+](=O)[O-])CC1; CON1C[CH]N([N+](=O)[O-])CC1 + [H]; 94.2
ethyl: CCN1CCN(OC)CC1; CCN1[CH]CN(OC)CC1 + [H]; 93.1
methoxycarbonyl: COC(=O)N1CCN(OC)CC1; COC(=O)N1[CH]CN(OC)CC1 + [H]; 95.5
tert-butyl: CON1CCN(C(C)(C)C)CC1; CON1C[CH]N(C(C)(C)C)CC1 + [H]; 92.0
dimethylamino: CON1CCN(N(C)C)CC1; CON1C[CH]N(N(C)C)CC1 + [H]; 93.0
carbamoyl: CON1CCN(C(N)=O)CC1; CON1C[CH]N(C(N)=O)CC1 + [H]; 92.2
methylsulfonyl: CON1CCN(S(C)(=O)=O)CC1; CON1C[CH]N(S(C)(=O)=O)CC1 + [H]; 95.5

Proton affinity:

substituent: molecule; product; proton affinity (kcal/mol)
acetoxy: CC(=O)OCC(=O)C(=O)C[SiH3]; CC(=O)OCC(=O)C(=[OH+])C[SiH3]; 201.7
H: CC(=O)C(=O)C[SiH3]; CC(=O)C(=[OH+])C[SiH3]; 196.0
trifluoromethoxy: O=C(C[SiH3])C(=O)COC(F)(F)F; O=C(COC(F)(F)F)C(=[OH+])C[SiH3]; 191.5
chloromethyl: O=C(C[SiH3])C(=O)CCCl; O=C(CCCl)C(=[OH+])C[SiH3]; 196.5
4-nitrophenyl: O=C(C[SiH3])C(=O)Cc1ccc([N+](=O)[O-])cc1; O=C(Cc1ccc([N+](=O)[O-])cc1)C(=[OH+])C[SiH3]; 193.7
cyclobutyl: O=C(C[SiH3])C(=O)CC1CCC1; O=C(CC1CCC1)C(=[OH+])C[SiH3]; 199.5